# Calculated isomers (isolated molecules, 298.15 K, machine-learned potential, ±0.02 eV)

## C11H16O2Si

isomer,ΔH relative to the lowest isomer listed (eV)
COc1ccc(C[C@H]([SiH3])CC=O)cc1,2.083
CC(=O)C[SiH2]OCCc1ccccc1,0.000
C=CCCO[SiH2]c1ccc(OC)cc1,1.282

## C7H9O5P

isomer,ΔH relative to the lowest isomer listed (eV)
COc1cccc(OP(=O)(O)O)c1,0.153
O=P(O)(O)OCOc1ccccc1,0.000

## C5H11NO4

isomer,ΔH relative to the lowest isomer listed (eV)
CN(C)COC(=O)OCO,0.269
COCNC(=O)OCOC,0.600
O=C(NCCO)OCCO,0.000
COCOC(=O)NCCO,0.327
COCNC(=O)OCCO,0.295

## C6H6N2O2

isomer,ΔH relative to the lowest isomer listed (eV)
N#CCC1=C[C@H]([N+](=O)[O-])C1,0.863
N#C[C@H]1CCC=C1[N+](=O)[O-],0.000